Heats of reaction, calculated (isolated molecules, 298.15 K, machine-learned potential, ±0.9 kcal/mol)

reaction,type,heat of reaction (kcal/mol)
CP(C)C#CCc1ccc(C(F)(F)F)cc1 + O[N+](=O)[O-] (nitric acid) = CP(C)C#CCc1ccc(C(F)(F)F)cc1[N+](=O)[O-] + O (water),nitration of the aromatic ring with nitric acid,-26.5
CP(C)C#CCc1ccc(C(F)(F)F)cc1 + ClCl (chlorine) = CP(C)C#CCc1ccc(C(F)(F)F)cc1Cl + Cl (hydrogen chloride),chlorination of the aromatic ring,-29.2
CP(C)C#CCc1ccc(C(F)(F)F)cc1 + C (methane) = Cc1ccc(CC#CP(C)C)cc1 + FC(F)F (fluoroform),exchange of groups with methane,6.3
CP(C)C#CCc1ccc(C(F)(F)F)cc1 + C (methane) = CC#CP(C)C + Cc1ccc(C(F)(F)F)cc1,exchange of groups with methane,1.4
CP(C)C#CCc1ccc(C(F)(F)F)cc1 + [H][H] (hydrogen) = CP(C)C=CCc1ccc(C(F)(F)F)cc1,hydrogenation of the C#C bond to C=C,-36.1
CP(C)C#CCc1ccc(C(F)(F)F)cc1 + ClCl (chlorine) = CP(C)C#CCc1ccc(C(F)(F)F)c(Cl)c1 + Cl (hydrogen chloride),chlorination of the aromatic ring,-26.2
CP(C)C#CCc1ccc(C(F)(F)F)cc1 + O[N+](=O)[O-] (nitric acid) = CP(C)C#CCc1ccc(C(F)(F)F)c([N+](=O)[O-])c1 + O (water),nitration of the aromatic ring with nitric acid,-22.0
CP(C)C#CCc1ccc(C(F)(F)F)cc1 + ClCl (chlorine) = CP(C#CCc1ccc(C(F)(F)F)cc1)CCl + Cl (hydrogen chloride),chlorination of a saturated carbon,-27.0
CP(C)CC#CC(N)=O + O (water) = CP(C)CC#CC(=O)O + N (ammonia),hydrolysis of the C(=O)-N bond,3.0
CP(C)CC#CC(N)=O + ClCl (chlorine) = CP(CCl)CC#CC(N)=O + Cl (hydrogen chloride),chlorination of a saturated carbon,-26.0
CP(C)CC#CC(N)=O + [H][H] (hydrogen) = CP(C)CC=CC(N)=O,hydrogenation of the C#C bond to C=C,-42.4
CP(C)CC#CC(N)=O + C (methane) = C#CCP(C)C + CC(N)=O (acetamide),exchange of groups with methane,2.8
CP(C)CC#CC(N)=O + C (methane) = CC#CC(N)=O + CP(C)C,exchange of groups with methane,3.3
CP(C)CC#CC(N)=O + ClCl (chlorine) = CP(C)C(Cl)C#CC(N)=O + Cl (hydrogen chloride),chlorination of a saturated carbon,-24.7
CP(C)CC#Cc1ccc(C(F)(F)F)cc1 + C (methane) = CC#Cc1ccc(C(F)(F)F)cc1 + CP(C)C,exchange of groups with methane,3.0
CP(C)CC#Cc1ccc(C(F)(F)F)cc1 + ClCl (chlorine) = CP(C)CC#Cc1ccc(C(F)(F)F)cc1Cl + Cl (hydrogen chloride),chlorination of the aromatic ring,-28.6
CP(C)CC#Cc1ccc(C(F)(F)F)cc1 + C (methane) = C#Cc1ccc(C(F)(F)F)cc1 ((4-(trifluoromethyl)phenyl)acetylene) + CCP(C)C,exchange of groups with methane,9.3
CP(C)CC#Cc1ccc(C(F)(F)F)cc1 + ClCl (chlorine) = CP(CCl)CC#Cc1ccc(C(F)(F)F)cc1 + Cl (hydrogen chloride),chlorination of a saturated carbon,-26.4
CP(C)CC#Cc1ccc(C(F)(F)F)cc1 + O[N+](=O)[O-] (nitric acid) = CP(C)CC#Cc1ccc(C(F)(F)F)c([N+](=O)[O-])c1 + O (water),nitration of the aromatic ring with nitric acid,-21.7
CP(C)CC#Cc1ccc(C(F)(F)F)cc1 + O[N+](=O)[O-] (nitric acid) = CP(C)CC#Cc1ccc(C(F)(F)F)cc1[N+](=O)[O-] + O (water),nitration of the aromatic ring with nitric acid,-25.6
CP(C)CC#Cc1ccc(C(F)(F)F)cc1 + [H][H] (hydrogen) = CP(C)CC=Cc1ccc(C(F)(F)F)cc1,hydrogenation of the C#C bond to C=C,-38.8
CP(C)CC#Cc1ccc(C(F)(F)F)cc1 + ClCl (chlorine) = CP(C)C(Cl)C#Cc1ccc(C(F)(F)F)cc1 + Cl (hydrogen chloride),chlorination of a saturated carbon,-25.2